**Acidities (computed, isolated molecules, 298.15 K, ±0.5 kcal/mol)**

**C=COCC(=C)NC(C)=O**

ion formed: atom, deprotonation enthalpy (kcal/mol)
C=COCC(=C)[N-]C(C)=O: N, 350.0
C=COCC(=C)NC([CH2-])=O: C, 367.7

**C=COCC(=C)O**

C=COCC(=C)[O-]: O, 350.7

**C=COCC(=C)OC(C)=O**

C=COCC(=C)OC([CH2-])=O: C, 360.7